Calculated forces (eV/Å, ±0.009) and positions (Å), a distorted molecule. Atoms in the order of the SMILES, hydrogens last

# FCc1ccccc1

Energy above the relaxed shape: 1.378 eV

15
forces, positions
F 1.422 -6.850 -1.091 1.726 -1.596 -1.743
C -4.072 5.156 -0.850 1.543 -0.377 -1.559
C -1.170 2.978 1.541 0.469 -0.178 -0.513
C 1.453 1.024 -1.324 0.021 1.159 -0.182
C 1.542 -5.088 -1.536 -0.895 1.426 0.847
C 2.159 1.551 -2.544 -1.426 0.305 1.519
C -1.372 1.218 1.685 -1.049 -0.966 1.188
C 2.929 -2.773 -4.047 -0.114 -1.173 0.273
H 0.555 -0.194 1.351 1.165 0.077 -2.551
H 1.802 1.193 0.623 2.424 0.093 -1.288
H -0.822 -2.028 1.032 0.465 2.090 -0.750
H -1.076 3.575 0.974 -1.115 2.369 1.069
H -2.681 0.459 2.950 -2.068 0.486 2.256
H -0.440 -1.296 0.529 -1.492 -1.738 1.735
H -0.230 1.073 0.708 0.155 -2.221 -0.043